One bond to hydrogen stretched or pressed, calculated positions (Å) and forces (eV/Å, ±0.009). Atoms in the order of the SMILES, hydrogens last

| molecule | bond | relaxed length (Å) | length (Å) | force on H, away from its neighbour (eV/Å) | energy above the relaxed shape (eV) |
| --- | --- | --- | --- | --- | --- |
| O=C[C@H]1CC[C@H](CO)CC1 | C10–H23 | 1.094 | 1.006 | 3.597 | 0.143 |
| C#CCOCC=O | C6–H13 | 1.107 | 0.975 | 5.846 | 0.339 |

## O=C[C@H]1CC[C@H](CO)CC1

| atom | x (Å) | y (Å) | z (Å) | Fx (eV/Å) | Fy (eV/Å) | Fz (eV/Å) |
| --- | --- | --- | --- | --- | --- | --- |
| O1 | 0.561 | 3.755 | -1.055 | -0.015 | -0.026 | -0.008 |
| C2 | -0.269 | 2.914 | -1.305 | 0.026 | 0.011 | 0.023 |
| C3 | -0.451 | 1.631 | -0.542 | -0.080 | 0.013 | 0.002 |
| C4 | -0.339 | 0.442 | -1.503 | 0.011 | -0.014 | 0.032 |
| C5 | -0.555 | -0.873 | -0.762 | 0.006 | 0.006 | -0.031 |
| C6 | 0.420 | -1.021 | 0.402 | 0.000 | -0.012 | 0.000 |
| C7 | 0.197 | -2.316 | 1.153 | 0.003 | 0.007 | 0.022 |
| O8 | 0.403 | -3.401 | 0.259 | 0.005 | -0.006 | -0.021 |
| C9 | 0.308 | 0.170 | 1.349 | -0.068 | 0.020 | 0.060 |
| C10 | 0.519 | 1.492 | 0.620 | -3.143 | -0.106 | 1.208 |
| H11 | -0.959 | 3.049 | -2.160 | -0.001 | 0.002 | -0.001 |
| H12 | -1.482 | 1.648 | -0.162 | -0.015 | -0.002 | -0.012 |
| H13 | 0.659 | 0.447 | -1.953 | -0.006 | -0.007 | -0.001 |
| H14 | -1.058 | 0.544 | -2.317 | -0.008 | 0.003 | -0.015 |
| H15 | -1.578 | -0.902 | -0.371 | 0.002 | -0.002 | 0.007 |
| H16 | -0.448 | -1.717 | -1.442 | -0.003 | 0.004 | 0.001 |
| H17 | 1.437 | -1.048 | -0.004 | 0.008 | -0.002 | -0.005 |
| H18 | 0.891 | -2.375 | 1.997 | -0.004 | 0.002 | -0.004 |
| H19 | -0.824 | -2.334 | 1.551 | -0.006 | 0.002 | 0.000 |
| H20 | 0.273 | -4.219 | 0.738 | -0.001 | -0.003 | 0.003 |
| H21 | 1.032 | 0.073 | 2.161 | 0.002 | -0.001 | -0.009 |
| H22 | -0.686 | 0.166 | 1.811 | 0.003 | -0.024 | 0.002 |
| H23 | 1.458 | 1.538 | 0.262 | 3.358 | 0.149 | -1.280 |
| H24 | 0.409 | 2.335 | 1.302 | -0.075 | -0.014 | 0.026 |

## C#CCOCC=O

| atom | x (Å) | y (Å) | z (Å) | Fx (eV/Å) | Fy (eV/Å) | Fz (eV/Å) |
| --- | --- | --- | --- | --- | --- | --- |
| C1 | 2.608 | 0.725 | -0.217 | 0.094 | 0.015 | 0.047 |
| C2 | 1.528 | 0.507 | -0.704 | -0.078 | -0.014 | -0.040 |
| C3 | 0.201 | 0.244 | -1.275 | -0.012 | 0.017 | 0.040 |
| O4 | -0.391 | -0.936 | -0.756 | 0.027 | -0.026 | -0.028 |
| C5 | -0.630 | -0.893 | 0.619 | -0.015 | 0.048 | -0.117 |
| C6 | -1.750 | 0.026 | 1.042 | 1.340 | -0.176 | -5.230 |
| O7 | -2.379 | 0.736 | 0.300 | -0.207 | 0.251 | -0.359 |
| H8 | 3.566 | 0.916 | 0.200 | -0.020 | -0.002 | -0.011 |
| H9 | 0.288 | 0.080 | -2.345 | 0.000 | -0.007 | -0.017 |
| H10 | -0.449 | 1.104 | -1.110 | 0.010 | -0.007 | -0.007 |
| H11 | 0.267 | -0.609 | 1.186 | 0.015 | -0.009 | -0.002 |
| H12 | -0.898 | -1.904 | 0.933 | 0.010 | -0.018 | -0.005 |
| H13 | -1.935 | 0.007 | 1.999 | -1.163 | -0.070 | 5.729 |